# Calculated bond strengths (isolated molecules, 298.15 K, ±2 kJ/mol)

## CCc1ncncn1

bond,radicals formed,bond dissociation enthalpy (kJ/mol)
C-C,methyl radical ([CH3]) + [CH2]c1ncncn1,341
C-H,C[CH]c1ncncn1 + hydrogen atom ([H]),372
C-C,ethyl radical ([CH2]C) + [c]1ncncn1,427
C-H,[CH2]Cc1ncncn1 + hydrogen atom ([H]),428
C-H,CCc1n[c]ncn1 + hydrogen atom ([H]),451

## CCc1ncnn1C(F)(F)S(C)(=O)=O

bond,radicals formed,bond dissociation enthalpy (kJ/mol)
C-S,CCc1ncnn1[C](F)F + C[S](=O)=O,270
C-S,CCc1ncnn1C(F)(F)[S](=O)=O + methyl radical ([CH3]),309
C-C,methyl radical ([CH3]) + [CH2]c1ncnn1C(F)(F)S(C)(=O)=O,341
C-H,C[CH]c1ncnn1C(F)(F)S(C)(=O)=O + hydrogen atom ([H]),375
C-N,CCC1=NC=N[N]1 + CS(=O)(=O)[C](F)F,393
C-H,[CH2]Cc1ncnn1C(F)(F)S(C)(=O)=O + hydrogen atom ([H]),429
C-H,[CH2]S(=O)(=O)C(F)(F)n1ncnc1CC + hydrogen atom ([H]),440
C-C,ethyl radical ([CH2]C) + CS(=O)(=O)C(F)(F)n1[c]ncn1,475
C-F,CCc1ncnn1[C](F)S(C)(=O)=O + fluorine atom ([F]),480
C-H,CCc1n[c]nn1C(F)(F)S(C)(=O)=O + hydrogen atom ([H]),497

## CCc1ncoc1NC

bond,radicals formed,bond dissociation enthalpy (kJ/mol)
C-N,CCc1ncoc1[NH] + methyl radical ([CH3]),250
N-H,CCc1ncoc1[N]C + hydrogen atom ([H]),321
C-C,methyl radical ([CH3]) + [CH2]c1ncoc1NC,323
C-H,C[CH]c1ncoc1NC + hydrogen atom ([H]),366
C-H,[CH2]Nc1ocnc1CC + hydrogen atom ([H]),391
C-H,[CH2]Cc1ncoc1NC + hydrogen atom ([H]),427
C-N,CCc1[c]ocn1 + C[NH],452
C-C,ethyl radical ([CH2]C) + CNc1[c]nco1,461
C-H,CCc1n[c]oc1NC + hydrogen atom ([H]),487

## CCc1nn[nH]c1NO

bond,radicals formed,bond dissociation enthalpy (kJ/mol)
N-O,CCc1nn[nH]c1[NH] + hydroxyl radical ([OH]),179
N-H,CCc1nn[nH]c1[N]O + hydrogen atom ([H]),297
O-H,CCc1nn[nH]c1N[O] + hydrogen atom ([H]),304
C-C,methyl radical ([CH3]) + [CH2]c1nn[nH]c1NO,331
C-H,C[CH]c1nn[nH]c1NO + hydrogen atom ([H]),372
C-N,CCc1[c][nH]nn1 + [NH]O,376
N-H,CCC1=C(NO)[N]N=N1 + hydrogen atom ([H]),382
C-H,[CH2]Cc1nn[nH]c1NO + hydrogen atom ([H]),424
C-C,ethyl radical ([CH2]C) + ONc1[c]nn[nH]1,465